Computed heats of reaction (isolated molecules, 298.15 K, machine-learned potential, ±3 kJ/mol)

| reaction | type | heat of reaction (kJ/mol) | Gibbs energy of reaction (kJ/mol) |
| --- | --- | --- | --- |
| CC(C)(C)NCn1cnnc1F + chlorine, ClCl -> CC(C)(C)NCn1c(F)nnc1Cl + hydrogen chloride, Cl | chlorination of the aromatic ring | -114 | -111 |
| CC(C)(C)NCn1cnnc1F + chlorine, ClCl -> CC(C)(C)NC(Cl)n1cnnc1F + hydrogen chloride, Cl | chlorination of a saturated carbon | -116 | -114 |